Chair cut from copper, Cu30, calculated:

Root-mean-square spreads of the atoms along three axes (Å): as cut 3.8 × 2.5 × 2.2, relaxed 2.3 × 1.9 × 1.5

Energy released: 27.8 eV, error not measured


Cross cut from magnesium oxide, Mg18O18:

Root-mean-square spreads of the atoms along three axes (Å): as cut 2.8 × 2.7 × 2.6, relaxed 2.7 × 2.5 × 1.4

Energy released: 28.9 eV, ±2%


Dog cut from table salt, Na33Cl33, heated, 1.5 ps at each temperature:

| temperature (K) | bonds left from before heating | pieces | outcome |
| --- | --- | --- | --- |
| 300 | 97% | 1 | holds its shape |
| 700 | 90% | 1 | bends but holds |
| 1100 | 71% | 1 | rearranges |
| 1600 | 51% | 2 | loses its order and sheds a piece |
| 2200 | 26% | 4 | loses its order and sheds a piece |

Pieces at the end of 1600 K: Na32Cl32 and NaCl


Gate cut from silicon carbide, C23H64Si22, heated, 1.5 ps at each temperature:

| temperature (K) | bonds left from before heating | pieces | outcome |
| --- | --- | --- | --- |
| 300 | 100% | 1 | holds its shape |
| 700 | 100% | 1 | holds its shape |
| 1100 | 100% | 1 | holds its shape |
| 1600 | 100% | 1 | holds its shape |
| 2200 | 100% | 1 | bends but holds |


Table cut from gold, Au36:

Root-mean-square spreads of the atoms along three axes (Å): as cut 4.8 × 3.8 × 2.8, relaxed 3.2 × 2.5 × 1.7

Energy released: 37.1 eV, error not measured


Wagon cut from germanium, Ge67H78, heated, 1.5 ps at each temperature:

| temperature (K) | bonds left from before heating | pieces | outcome |
| --- | --- | --- | --- |
| 300 | 100% | 1 | holds its shape |
| 700 | 100% | 1 | holds its shape |
| 1100 | 100% | 1 | holds its shape |
| 1600 | 100% | 1 | holds its shape |
| 2200 | 95% | 2 | loses a piece |

Pieces at the end of 2200 K: Ge67H76 and H2 (hydrogen)